Reaction thermochemistry, computed (isolated molecules, 298.15 K, ±0.03 eV):

reaction: type, ΔH (eV), Gibbs energy of reaction (eV)
CCCC(O)(OC)c1ccco1 = C=CCC(O)(OC)c1ccco1 + [H][H]: reverse of the hydrogenation of the C=C bond, 1.216, 0.830
C=CC + COC(C)(O)c1ccco1 = C=CCC(O)(OC)c1ccco1 + C: reverse of the exchange of groups with methane, -0.161, -0.063
COC(O)(CC(C)Cl)c1ccco1 = C=CCC(O)(OC)c1ccco1 + Cl: reverse of the addition of hydrogen chloride to the C=C bond, 0.753, 0.266
C=CC=C(OC)c1ccco1 + O = C=CCC(O)(OC)c1ccco1: reverse of the loss of water, -0.483, 0.025
COC(O)(CC(C)O)c1ccco1 = C=CCC(O)(OC)c1ccco1 + O: reverse of the addition of water to the C=C bond, 0.612, 0.108
C=CCC(O)(OCCl)c1ccco1 + Cl = C=CCC(O)(OC)c1ccco1 + ClCl: reverse of the chlorination of a saturated carbon, 1.329, 1.296
COC(O)(CCCBr)c1ccco1 = C=CCC(O)(OC)c1ccco1 + Br: reverse of the addition of hydrogen bromide to the C=C bond, 0.733, 0.239
C=CCC(O)(OC)c1occc1[N+](=O)[O-] + O = C=CCC(O)(OC)c1ccco1 + O[N+](=O)[O-]: reverse of the nitration of the aromatic ring with nitric acid, 1.091, 0.991